Reaction enthalpies from bond strengths, calculated (isolated molecules, 298.15 K, bond dissociation enthalpies in kcal/mol, from a machine-learned potential, ±0.6 kcal/mol)

CS(=O)(=O)c1ccc2c(CO)c[nH]c2c1 + CCl → CC(O)c1c[nH]c2cc(S(C)(=O)=O)ccc12 + Cl: ΔH -11.4 kcal/mol
  broken: C-H in CS(=O)(=O)c1ccc2c(CO)c[nH]c2c1 85.1, C-Cl in CCl 83.6
  formed: C-C in CC(O)c1c[nH]c2cc(S(C)(=O)=O)ccc12 77.1, H-Cl in Cl 103.0

CSc1c[nH]c2cc(C(C)C)ccc12 + ClCl → CC(C)c1ccc2c(SCCl)c[nH]c2c1 + Cl: ΔH -27.9 kcal/mol
  broken: C-H in CSc1c[nH]c2cc(C(C)C)ccc12 94.3, Cl-Cl in ClCl 57.8
  formed: C-Cl in CC(C)c1ccc2c(SCCl)c[nH]c2c1 77.0, H-Cl in Cl 103.0